# Enthalpies of isomers of C13H25NO, calculated (gas phase, 298.15 K, machine-learned potential, ±0.2 kcal/mol)

{"isomer": "CN[C@@H]1C[C@H](CO)[C@@H]2CCCCC[C@H]2C1", "relative_enthalpy_kcal_per_mol": 0.0}
{"isomer": "CN[C@@H]1C[C@@H](CO)[C@@H]2CCCCC[C@H]2C1", "relative_enthalpy_kcal_per_mol": 3.1}
{"isomer": "CN[C@@H]1C[C@@H](CO)[C@H]2CCCCC[C@@H]2C1", "relative_enthalpy_kcal_per_mol": 3.4}
{"isomer": "CN[C@@H]1C[C@@H](CO)[C@@H]2CCCCC[C@@H]2C1", "relative_enthalpy_kcal_per_mol": 7.2}